## Computed effects of one substituent (gas phase, 298.15 K, ±0.018 to 0.04 eV)

### Bond dissociation enthalpy

| substituent | molecule | product | bond dissociation enthalpy (eV) |
| --- | --- | --- | --- |
| 2-thienyl | O=C(CF)C(O)c1cccs1 | O=C(CF)[C](O)c1cccs1 + [H] | 3.151 |
| formyl | O=CC(O)C(=O)CF | O=C[C](O)C(=O)CF + [H] | 3.272 |
| carbamoyl | NC(=O)C(O)C(=O)CF | NC(=O)[C](O)C(=O)CF + [H] | 3.334 |
| H | O=C(CO)CF | O=C([CH]O)CF + [H] | 3.460 |
| methoxymethyl | COCC(O)C(=O)CF | COC[C](O)C(=O)CF + [H] | 3.496 |
| phenoxy | O=C(CF)C(O)Oc1ccccc1 | O=C(CF)[C](O)Oc1ccccc1 + [H] | 3.550 |

| substituent | molecule | product | bond dissociation enthalpy (eV) |
| --- | --- | --- | --- |
| tert-butyl | C#Cc1ccc2cccc(C(C)(C)C)c2c1 | C#Cc1ccc2cc[c]c(C(C)(C)C)c2c1 + [H] | 4.770 |
| isopropyl | C#Cc1ccc2cccc(C(C)C)c2c1 | C#Cc1ccc2cc[c]c(C(C)C)c2c1 + [H] | 4.838 |
| dimethylamino | C#Cc1ccc2cccc(N(C)C)c2c1 | C#Cc1ccc2cc[c]c(N(C)C)c2c1 + [H] | 4.873 |
| ethyl | C#Cc1ccc2cccc(CC)c2c1 | C#Cc1ccc2cc[c]c(CC)c2c1 + [H] | 4.876 |
| acetamido | C#Cc1ccc2cccc(NC(C)=O)c2c1 | C#Cc1ccc2cc[c]c(NC(C)=O)c2c1 + [H] | 4.897 |
| formyl | C#Cc1ccc2cccc(C=O)c2c1 | C#Cc1ccc2cc[c]c(C=O)c2c1 + [H] | 4.915 |
| amino | C#Cc1ccc2cccc(N)c2c1 | C#Cc1ccc2cc[c]c(N)c2c1 + [H] | 4.920 |
| bromo | C#Cc1ccc2cccc(Br)c2c1 | C#Cc1ccc2cc[c]c(Br)c2c1 + [H] | 4.939 |
| chloro | C#Cc1ccc2cccc(Cl)c2c1 | C#Cc1ccc2cc[c]c(Cl)c2c1 + [H] | 4.965 |
| cyano | C#Cc1ccc2cccc(C#N)c2c1 | C#Cc1ccc2cc[c]c(C#N)c2c1 + [H] | 4.968 |
| acetoxy | C#Cc1ccc2cccc(OC(C)=O)c2c1 | C#Cc1ccc2cc[c]c(OC(C)=O)c2c1 + [H] | 4.982 |
| nitro | C#Cc1ccc2cccc([N+](=O)[O-])c2c1 | C#Cc1ccc2cc[c]c([N+](=O)[O-])c2c1 + [H] | 4.999 |

### Hydrogenation of the C=O bond with [H][H]

| substituent | molecule | product | reaction enthalpy (eV) |
| --- | --- | --- | --- |
| nitro | CC(C)(C)CC(=O)c1cccc([N+](=O)[O-])c1 | CC(C)(C)CC(O)c1cccc([N+](=O)[O-])c1 | -0.537 |
| bromo | CC(C)(C)CC(=O)c1cccc(Br)c1 | CC(C)(C)CC(O)c1cccc(Br)c1 | -0.528 |
| fluoro | CC(C)(C)CC(=O)c1cccc(F)c1 | CC(C)(C)CC(O)c1cccc(F)c1 | -0.527 |
| methylsulfonyl | CC(C)(C)CC(=O)c1cccc(S(C)(=O)=O)c1 | CC(C)(C)CC(O)c1cccc(S(C)(=O)=O)c1 | -0.525 |
| acetoxy | CC(=O)Oc1cccc(C(=O)CC(C)(C)C)c1 | CC(=O)Oc1cccc(C(O)CC(C)(C)C)c1 | -0.518 |
| H | CC(C)(C)CC(=O)c1ccccc1 | CC(C)(C)CC(O)c1ccccc1 | -0.515 |
| carbamoyl | CC(C)(C)CC(=O)c1cccc(C(N)=O)c1 | CC(C)(C)CC(O)c1cccc(C(N)=O)c1 | -0.508 |
| methoxycarbonyl | COC(=O)c1cccc(C(=O)CC(C)(C)C)c1 | COC(=O)c1cccc(C(O)CC(C)(C)C)c1 | -0.501 |
| tert-butyl | CC(C)(C)CC(=O)c1cccc(C(C)(C)C)c1 | CC(C)(C)CC(O)c1cccc(C(C)(C)C)c1 | -0.500 |
| aminomethyl | CC(C)(C)CC(=O)c1cccc(CN)c1 | CC(C)(C)CC(O)c1cccc(CN)c1 | -0.498 |
| methylthio | CSc1cccc(C(=O)CC(C)(C)C)c1 | CSc1cccc(C(O)CC(C)(C)C)c1 | -0.493 |
| methoxy | COc1cccc(C(=O)CC(C)(C)C)c1 | COc1cccc(C(O)CC(C)(C)C)c1 | -0.490 |